**Deprotonation enthalpies, computed (isolated molecules, 298.15 K, ±2 kJ/mol)**

**CN(C)N(C#N)C(=O)O**

| ion formed | atom | deprotonation enthalpy (kJ/mol) |
| --- | --- | --- |
| CN(C)N(C#N)C(=O)[O-] | O | 1358 |

**CCCC=CC(=O)CC#N**

| ion formed | atom | deprotonation enthalpy (kJ/mol) |
| --- | --- | --- |
| CCCC=CC(=O)[CH-]C#N | C | 1405 |

**O=C(O)NC(F)F**

| ion formed | atom | deprotonation enthalpy (kJ/mol) |
| --- | --- | --- |
| O=C([O-])NC(F)F | O | 1389 |
| O=C(O)[N-]C(F)F | N | 1419 |

**CC(=O)C1CC(N(C)C)OC1=O**

| ion formed | atom | deprotonation enthalpy (kJ/mol) |
| --- | --- | --- |
| CC(=O)[C-]1CC(N(C)C)OC1=O | C | 1412 |
| [CH2-]C(=O)C1CC(N(C)C)OC1=O | C | 1493 |

**NCc1cc2ccccc2[nH]1**

| ion formed | atom | deprotonation enthalpy (kJ/mol) |
| --- | --- | --- |
| NCc1cc2ccccc2[n-]1 | N | 1453 |

**COC1(C(N)=O)CCC(N)(F)CC(OC(F)(F)F)O1**

| ion formed | atom | deprotonation enthalpy (kJ/mol) |
| --- | --- | --- |
| COC1(C([NH-])=O)CCC(N)(F)CC(OC(F)(F)F)O1 | N | 1472 |

**C#Cc1cnsn1**

| ion formed | atom | deprotonation enthalpy (kJ/mol) |
| --- | --- | --- |
| [C-]#Cc1cnsn1 | C | 1510 |